**Reaction thermochemistry, computed (isolated molecules, 298.15 K, machine-learned potential, ±4 kJ/mol)**

reaction                                                                                               type                                             ΔH (kJ/mol)  ΔG (kJ/mol)
COC(=O)c1cc(NC(C)=O)cc(CN)n1 + O[N+](=O)[O-] = COC(=O)c1nc(CN)cc(NC(C)=O)c1[N+](=O)[O-] + O            nitration of the aromatic ring with nitric acid  -98.7        -88.9
COC(=O)c1cc(NC(C)=O)cc(CN)n1 + ClCl = COC(=O)c1nc(CN)cc(NC(C)=O)c1Cl + Cl                              chlorination of the aromatic ring                -105.2       -101.2
COC(=O)c1cc(NC(C)=O)cc(CN)n1 + ClCl = COC(=O)c1cc(NC(=O)CCl)cc(CN)n1 + Cl                              chlorination of a saturated carbon               -109.3       -102.6
COC(=O)c1cc(NC(C)=O)cc(CN)n1 + ClCl = CC(=O)Nc1cc(CN)nc(C(=O)OCCl)c1 + Cl                              chlorination of a saturated carbon               -116.5       -111.2
COC(=O)c1cc(NC(C)=O)cc(F)n1 + ClCl = COC(=O)c1cc(NC(C)=O)c(Cl)c(F)n1 + Cl                              chlorination of the aromatic ring                -107.8       -105.4
COC(=O)c1cc(NC(C)=O)cc(F)n1 + O[N+](=O)[O-] = COC(=O)c1cc(NC(C)=O)c([N+](=O)[O-])c(F)n1 + O            nitration of the aromatic ring with nitric acid  -86.7        -79.7
COC(=O)c1cc(NC(C)=O)cc(F)n1 + ClCl = COC(=O)c1cc(NC(=O)CCl)cc(F)n1 + Cl                                chlorination of a saturated carbon               -109.4       -104.3
COC(=O)c1cc(NC(C)=O)cc(F)n1 + O = CC(=O)O + COC(=O)c1cc(N)cc(F)n1                                      hydrolysis of the C(=O)-N bond                   -0.9         -6.6
COC(=O)c1cc(SC)cc(C(=O)O)n1 + CN = CNC(=O)c1cc(SC)cc(C(=O)OC)n1 + O                                    condensation of the acid with methylamine        -41.1        -39.5
COC(=O)c1cc(SC)cc(C(=O)O)n1 + O[N+](=O)[O-] = COC(=O)c1nc(C(=O)O)cc(SC)c1[N+](=O)[O-] + O              nitration of the aromatic ring with nitric acid  -76.2        -68.4
COC(=O)c1cc(SC)cc(C(=O)O)n1 + O[N+](=O)[O-] = COC(=O)c1cc(SC)c([N+](=O)[O-])c(C(=O)O)n1 + O            nitration of the aromatic ring with nitric acid  -62.6        -57.2
COc1cc(-c2ccccc2)cc(OC(C)=O)n1 + O = CC(=O)O + COc1cc(-c2ccccc2)cc(O)n1                                hydrolysis of the C(=O)-O bond                   -26.4        -31.7
COc1cc(-c2ccccc2)cc(OC(C)=O)n1 + ClCl = CC(=O)Oc1cc(-c2ccccc2)cc(OCCl)n1 + Cl                          chlorination of a saturated carbon               -123.1       -119.0
COc1cc(-c2ccccc2)cc(OC(C)=O)n1 + ClCl = COc1cc(-c2ccccc2)cc(OC(=O)CCl)n1 + Cl                          chlorination of a saturated carbon               -95.6        -91.2
COc1cc(-c2ccccc2)cc(OC(C)=O)n1 + C = CC + COc1cc(-c2ccccc2)cc(OC=O)n1                                  exchange of groups with methane                  42.4         40.0
COc1cc(C(F)(F)F)cc(S(C)(=O)=O)n1 + C = COc1cc(C)cc(S(C)(=O)=O)n1 + FC(F)F                              exchange of groups with methane                  4.7          -5.4
COc1cc(C(F)(F)F)cc(S(C)(=O)=O)n1 + ClCl = COc1cc(C(F)(F)F)c(Cl)c(S(C)(=O)=O)n1 + Cl                    chlorination of the aromatic ring                -83.7        -79.9
COc1cc(C(F)(F)F)cc(S(C)(=O)=O)n1 + ClCl = COc1nc(S(C)(=O)=O)cc(C(F)(F)F)c1Cl + Cl                      chlorination of the aromatic ring                -98.3        -95.1
COc1cc(C(F)(F)F)cc(S(C)(=O)=O)n1 + O[N+](=O)[O-] = COc1cc(C(F)(F)F)c([N+](=O)[O-])c(S(C)(=O)=O)n1 + O  nitration of the aromatic ring with nitric acid  -61.0        -52.9
COc1cc(C(N)=O)nc(N(C)C)c1 + O[N+](=O)[O-] = COc1cc(N(C)C)nc(C(N)=O)c1[N+](=O)[O-] + O                  nitration of the aromatic ring with nitric acid  -80.0        -74.1
COc1cc(C(N)=O)nc(N(C)C)c1 + ClCl = CN(C)c1cc(OCCl)cc(C(N)=O)n1 + Cl                                    chlorination of a saturated carbon               -121.8       -118.5
COc1cc(C(N)=O)nc(N(C)C)c1 + O[N+](=O)[O-] = COc1cc(C(N)=O)nc(N(C)C)c1[N+](=O)[O-] + O                  nitration of the aromatic ring with nitric acid  -85.5        -77.9
COc1cc(C(N)=O)nc(N(C)C)c1 + ClCl = COc1cc(N(C)C)nc(C(N)=O)c1Cl + Cl                                    chlorination of the aromatic ring                -83.3        -79.3
COc1cc(CN)nc(C(C)=O)c1 + O[N+](=O)[O-] = COc1cc(C(C)=O)nc(CN)c1[N+](=O)[O-] + O                        nitration of the aromatic ring with nitric acid  -95.6        -89.5
COc1cc(CN)nc(C(C)=O)c1 + NO = COc1cc(CN)nc(C(C)=NO)c1 + O                                              oxime formation                                  -41.6        -36.3
COc1cc(CN)nc(C(C)=O)c1 + [H][H] = COc1cc(CN)nc(C(C)O)c1                                                hydrogenation of the C=O bond                    -58.7        -20.1
COc1cc(CN)nc(C(C)=O)c1 + ClCl = COc1cc(CN)nc(C(=O)CCl)c1 + Cl                                          chlorination of a saturated carbon               -102.3       -99.2
COc1cc(CO)cc(F)n1 + O[N+](=O)[O-] = COc1nc(F)cc(CO)c1[N+](=O)[O-] + O                                  nitration of the aromatic ring with nitric acid  -100.0       -91.4
COc1cc(CO)cc(F)n1 + ClCl = COc1cc(CO)c(Cl)c(F)n1 + Cl                                                  chlorination of the aromatic ring                -109.8       -107.1
COc1cc(CO)cc(F)n1 + ClCl = COc1cc(C(O)Cl)cc(F)n1 + Cl                                                  chlorination of a saturated carbon               -133.2       -129.3
COc1cc(CO)cc(F)n1 + ClCl = OCc1cc(F)nc(OCCl)c1 + Cl                                                    chlorination of a saturated carbon               -121.1       -118.1